## Calculated geometry and vibrations of CS(=O)(=O)c1cocc1N, C5H7NO3S (isolated molecules, Å, at the energy minimum)

17
CS(=O)(=O)c1cocc1N C5H7NO3S
C 0.026 0.331 -0.574
C 0.522 0.448 -1.834
H 1.717 0.845 2.655
O 1.185 2.446 0.317
C 1.503 0.293 1.742
C -0.929 -1.189 -1.877
H -2.409 -1.778 0.304
H 0.978 -0.632 1.967
O -0.768 1.508 1.548
H 2.413 0.109 1.179
S 0.436 1.321 0.786
H 1.236 1.125 -2.264
N -1.611 -1.206 0.527
C -0.931 -0.741 -0.595
O -0.038 -0.465 -2.637
H -1.866 -0.450 1.147
H -1.463 -1.966 -2.390

Harmonic vibrations (cm^-1): 62, 116, 152, 230, 264, 281, 315, 336, 361, 388, 481, 516, 572, 603, 652, 688, 714, 768, 799, 839, 891, 979, 982, 1064, 1111, 1149, 1197, 1220, 1261, 1327, 1355, 1374, 1452, 1461, 1465, 1563, 1648, 1675, 3057, 3163, 3176, 3290, 3295, 3528, 3642
Zero-point energy: 79.3 kcal/mol
Entropy at 298.15 K (vibrations below 60 cm^-1 counted as 60): 399.2 J/(mol K)
Rotational constants (GHz): 2.034, 1.005, 0.792